Computed bonds broken and formed (gas phase, 298.15 K, bond dissociation enthalpies in kJ/mol, ±2 kJ/mol)

C#CC1CCCC(OC(C)=O)C1 + BrBr → C#CC1CCCC(Br)C1 + CC(=O)OBr
Broken: C-O in C#CC1CCCC(OC(C)=O)C1 378, Br-Br in BrBr 192
Formed: C-Br in C#CC1CCCC(Br)C1 300, O-Br in CC(=O)OBr 178
ΔH = 570 - 478 = 92 kJ/mol

COCNC(=O)CS + S → CS + O=C(CS)NCO
Broken: C-O in COCNC(=O)CS 354, S-H in S 380
Formed: C-S in CS 311, O-H in O=C(CS)NCO 451
ΔH = 734 - 762 = -28 kJ/mol

CSCN + BrBr → NBr + CSCBr
Broken: N-C in CSCN 333, Br-Br in BrBr 192
Formed: N-Br in NBr 218, C-Br in CSCBr 262
ΔH = 525 - 480 = 45 kJ/mol

CC(C)(C)CC(F)CO + N → NO + CC(F)CC(C)(C)C
Broken: O-C in CC(C)(C)CC(F)CO 402, N-H in N 449
Formed: O-N in NO 266, C-H in CC(F)CC(C)(C)C 431
ΔH = 851 - 697 = 154 kJ/mol

CSCNC(=O)NCSC + [H][H] → CS + CNC(=O)NCSC
Broken: S-C in CSCNC(=O)NCSC 284, H-H in [H][H] 435
Formed: S-H in CS 360, C-H in CNC(=O)NCSC 393
ΔH = 719 - 753 = -34 kJ/mol